# Conformers (calculated, gas phase, atoms numbered as in the SMILES, hydrogens last, machine-learned potential, ±0.4 kJ/mol)

## O/N=C(/CCOc1ccc2[nH]ccc2c1)c1cn[nH]n1

conformer	shape	relative energy (kJ/mol)
1	H21-O1-N2-C3 -179°; N2-C3-C4-C5 104°; C3-C4-C5-O6 -180°; C4-C5-O6-C7 179°; C5-O6-C7-C8 -179°	0.00
2	H21-O1-N2-C3 179°; N2-C3-C4-C5 -114°; C3-C4-C5-O6 60°; C4-C5-O6-C7 -178°; C5-O6-C7-C8 179°	0.03
3	H21-O1-N2-C3 178°; N2-C3-C4-C5 -121°; C3-C4-C5-O6 57°; C4-C5-O6-C7 -84°; C5-O6-C7-C8 -60°	0.70
4	H21-O1-N2-C3 179°; N2-C3-C4-C5 -102°; C3-C4-C5-O6 174°; C4-C5-O6-C7 -77°; C5-O6-C7-C8 176°	3.05
5	H21-O1-N2-C3 180°; N2-C3-C4-C5 -113°; C3-C4-C5-O6 61°; C4-C5-O6-C7 179°; C5-O6-C7-C8 2°	4.97

## O/N=C(\CCOc1ccc2[nH]ccc2c1)c1cn[nH]n1

conformer	shape	relative energy (kJ/mol)
1	H21-O1-N2-C3 -178°; N2-C3-C4-C5 -84°; C3-C4-C5-O6 -179°; C4-C5-O6-C7 -77°; C5-O6-C7-C8 177°	0.00
2	H21-O1-N2-C3 178°; N2-C3-C4-C5 81°; C3-C4-C5-O6 50°; C4-C5-O6-C7 69°; C5-O6-C7-C8 -163°	0.17
3	H21-O1-N2-C3 180°; N2-C3-C4-C5 112°; C3-C4-C5-O6 -59°; C4-C5-O6-C7 176°; C5-O6-C7-C8 -177°	2.23
4	H21-O1-N2-C3 -178°; N2-C3-C4-C5 -84°; C3-C4-C5-O6 -179°; C4-C5-O6-C7 -77°; C5-O6-C7-C8 -4°	4.26
5	H21-O1-N2-C3 -179°; N2-C3-C4-C5 104°; C3-C4-C5-O6 -59°; C4-C5-O6-C7 -77°; C5-O6-C7-C8 177°	4.38

## O/N=C(/CCc1ccccc1)C(F)(F)F

conformer	shape	relative energy (kJ/mol)
1	H16-O1-N2-C3 -179°; N2-C3-C4-C5 -105°; C3-C4-C5-C6 62°; C4-C5-C6-C7 -100°; N2-C3-C12-F13 -177°	0.00
2	H16-O1-N2-C3 179°; N2-C3-C4-C5 -105°; C3-C4-C5-C6 -178°; C4-C5-C6-C7 92°; N2-C3-C12-F13 64°	0.62
3	H16-O1-N2-C3 178°; N2-C3-C4-C5 -83°; C3-C4-C5-C6 -62°; C4-C5-C6-C7 -81°; N2-C3-C12-F13 179°	5.14